Relaxed molecules: calculated positions (bohr); atoms in the order of the SMILES, hydrogens last

atom	x (bohr)	y (bohr)	z (bohr)
O1	8.017	-0.606	-6.617
N2	8.623	-0.736	-4.391
O3	10.687	-1.440	-3.615
C4	6.804	-0.017	-2.465
C5	4.514	0.790	-3.119
C6	2.573	1.544	-1.305
C7	0.777	3.657	-2.016
C8	-0.171	1.005	-1.947
C9	-1.903	0.123	0.088
C10	-1.601	-2.295	1.107
C11	-3.211	-3.176	2.975
C12	-5.135	-1.604	3.807
N13	-6.855	-2.524	5.783
O14	-6.464	-4.629	6.643
O15	-8.569	-1.125	6.443
C16	-5.495	0.799	2.839
C17	-3.857	1.650	0.971
H18	7.543	-0.221	-0.580
H19	4.070	0.887	-5.115
H20	3.064	1.409	0.673
H21	0.224	4.912	-0.506
H22	1.044	4.544	-3.834
H23	-0.456	0.105	-3.763
H24	-0.083	-3.486	0.435
H25	-3.000	-5.033	3.788
H26	-7.022	1.952	3.539
H27	-4.111	3.519	0.184

Bonds of each atom but hydrogen, with their lengths:
O1: N2 2.311
N2: O1 2.311, O3 2.315, C4 2.745
O3: N2 2.315
C4: N2 2.745, C5 2.515, H18 2.035
C5: C4 2.515, C6 2.762, H19 2.047
C6: C5 2.762, C7 2.863, C8 2.869, H20 2.042
C7: C6 2.863, C8 2.817, H21 2.040, H22 2.040
C8: C6 2.869, C7 2.817, C9 2.814, H23 2.047
C9: C8 2.814, C10 2.641, C17 2.632
C10: C9 2.641, C11 2.619, H24 2.043
C11: C10 2.619, C12 2.620, H25 2.038
C12: C11 2.620, N13 2.777, C16 2.616
N13: C12 2.777, O14 2.307, O15 2.309
O14: N13 2.307
O15: N13 2.309
C16: C12 2.616, C17 2.626, H26 2.037
C17: C9 2.632, C16 2.626, H27 2.044

Double bonds: O1=N2, C4=C5, N13=O14
Aromatic bonds: C9:C10, C9:C17, C10:C11, C11:C12, C12:C16, C16:C17

SMILES: O=[N+]([O-])/C=C/[C@H]1C[C@@H]1c1ccc([N+](=O)[O-])cc1


atom	x (bohr)	y (bohr)	z (bohr)
C1	-0.153	2.849	1.795
N2	1.629	0.915	1.030
C3	2.589	1.383	-1.501
C4	0.625	-1.598	1.334
C5	-1.614	-2.304	-0.390
C6	-3.962	-2.046	0.434
O7	-5.971	-1.800	1.256
C8	-1.230	-3.241	-2.873
N9	-0.805	-4.015	-4.879
H10	-1.840	2.915	0.581
H11	-0.753	2.515	3.735
H12	0.762	4.687	1.707
H13	3.575	3.187	-1.517
H14	1.088	1.450	-2.932
H15	3.918	-0.096	-2.024
H16	2.113	-2.965	0.950
H17	0.034	-1.832	3.292

Bonds of each atom but hydrogen, with their lengths:
C1: N2 2.739, H10 2.079, H11 2.058, H12 2.055
N2: C1 2.739, C3 2.747, C4 2.723
C3: N2 2.747, H13 2.056, H14 2.075, H15 2.056
C4: N2 2.723, C5 2.913, H16 2.057, H17 2.059
C5: C4 2.913, C6 2.502, C8 2.682
C6: C5 2.502, O7 2.185
O7: C6 2.185
C8: C5 2.682, N9 2.192
N9: C8 2.192

Double bonds: C5=C6, C6=O7
Triple bond: C8#N9

SMILES: CN(C)CC(=C=O)C#N


atom	x (bohr)	y (bohr)	z (bohr)
C1	7.593	-6.147	1.821
C2	5.608	-5.184	1.258
C3	3.216	-3.952	0.654
C4	2.735	-1.746	2.439
O5	0.291	-0.673	1.988
C6	0.160	0.977	0.052
O7	1.942	1.534	-1.257
C8	-2.433	1.976	-0.208
C9	-2.954	3.681	-1.986
C10	-5.502	4.817	-2.420
O11	-7.433	3.808	-0.884
H12	9.340	-7.015	2.292
H13	3.253	-3.259	-1.284
H14	1.671	-5.305	0.820
H15	4.178	-0.304	2.205
H16	2.693	-2.385	4.389
H17	-3.846	1.307	1.104
H18	-1.439	4.307	-3.217
H19	-5.978	4.655	-4.427
H20	-5.424	6.832	-1.994
H21	-7.673	2.072	-1.346

Bonds of each atom but hydrogen, with their lengths:
C1: C2 2.277, H12 2.007
C2: C1 2.277, C3 2.758
C3: C2 2.758, C4 2.878, H13 2.059, H14 2.060
C4: C3 2.878, O5 2.707, H15 2.053, H16 2.052
O5: C4 2.707, C6 2.547
C6: O5 2.547, O7 2.280, C8 2.791
O7: C6 2.280
C8: C6 2.791, C9 2.518, H17 2.041
C9: C8 2.518, C10 2.823, H18 2.050
C10: C9 2.823, O11 2.666, H19 2.069, H20 2.061
O11: C10 2.666, H21 1.812

Double bonds: C6=O7, C8=C9
Triple bond: C1#C2

SMILES: C#CCCOC(=O)/C=C/CO